## Isomers of C7H12NPS, calculated (isolated molecules, 298.15 K, ±0.5 kcal/mol)

isomer,ΔH relative to the lowest isomer listed (kcal/mol)
Cc1cc[nH]c1SP(C)C,0.0
CP(C)c1ccc(CN)s1,13.0
CSc1ccc(P(C)C)[nH]1,13.2